Computed isomers (gas phase, 298.15 K)

**C7H7NO (±1.7 kJ/mol)**

| isomer | ΔH relative to the lowest isomer listed (kJ/mol) |
| --- | --- |
| c1cc([C@@H]2CO2)ccn1 | 0 |
| C=C[C@@H](C#CC)N=C=O | 92 |
| C#CC[C@@H](C=C)N=C=O | 93 |
| C#CC[C@@H]1O[C@H]1CC#N | 170 |
| C#CC[C@@H](C=C)OC#N | 196 |

**C11H9NO (±1 kJ/mol)**

| isomer | ΔH relative to the lowest isomer listed (kJ/mol) |
| --- | --- |
| N#Cc1ccc(/C=C/CC=O)cc1 | 0 |
| N#Cc1ccc(/C=C\CC=O)cc1 | 8 |

**C13H15ClO (±3 kJ/mol)**

| isomer | ΔH relative to the lowest isomer listed (kJ/mol) |
| --- | --- |
| O=C1CC[C@@H](Cc2ccccc2)C[C@@H]1Cl | 0 |
| OCC[C@@H]1CCC=C1c1ccc(Cl)cc1 | 68 |
| CC(C)[C@@H](C=O)/C=C/c1ccc(Cl)cc1 | 86 |
| COc1ccc([C@@H]2CCC=C2CCl)cc1 | 99 |
| C=C[C@@H](O/C=C\CCl)c1ccc(C)cc1 | 167 |
| OCC/C=C(/c1ccc(Cl)cc1)C1CC1 | 169 |
| COC/C=C/[C@@H]1C[C@@H]1c1ccc(Cl)cc1 | 213 |

**C12H12N2O4 (±1.2 kJ/mol)**

| isomer | ΔH relative to the lowest isomer listed (kJ/mol) |
| --- | --- |
| Nc1ccc([C@@H]2C(=O)NC(=O)[C@H]2CC(=O)O)cc1 | 0 |
| Nc1ccc([C@@H]2C(=O)NC(=O)[C@@H]2CC(=O)O)cc1 | 1 |

**C8H11NO3 (±0.9 kJ/mol)**

| isomer | ΔH relative to the lowest isomer listed (kJ/mol) |
| --- | --- |
| NC(=O)[C@@H]1C[C@H](C2CC2)OC1=O | 0 |
| NC(=O)[C@@H]1C[C@@H](C2CC2)OC1=O | 0 |

**C15H20N3O2P (±1.3 kJ/mol)**

| isomer | ΔH relative to the lowest isomer listed (kJ/mol) |
| --- | --- |
| C#CC[P@@](CC(C)(C)C)c1nnc(CO)nc1/C=C/C=O | 0 |
| C#CC[P@@](CC(C)(C)C)c1nnc(CO)nc1/C=C\C=O | 16 |

**C16H20 (±1.1 kJ/mol)**

| isomer | ΔH relative to the lowest isomer listed (kJ/mol) |
| --- | --- |
| Cc1ccc([C@@H]2CCC=C[C@H]2C2CC2)cc1 | 0 |
| Cc1ccc([C@@H]2CCC=C[C@@H]2C2CC2)cc1 | 6 |

**C9H21BrN4S (±1 kJ/mol)**

| isomer | ΔH relative to the lowest isomer listed (kJ/mol) |
| --- | --- |
| CN(CBr)CC[C@@H]1CNC[C@H]1SCNN | 0 |
| CN(CBr)CC[C@@H]1CNC[C@@H]1SCNN | 1 |